## Heats of reaction, computed (isolated molecules, 298.15 K, ±0.4 kcal/mol)

reaction: ΔH (kcal/mol) | ΔG (kcal/mol)
- NN1CCOC(C(F)(F)F)C1 + methane, C → CC1CN(N)CCO1 + fluoroform, FC(F)F: 4.2 | 2.5
- NN1CCOC(C(F)(F)F)C1 + chlorine, ClCl → NN1CC(Cl)OC(C(F)(F)F)C1 + hydrogen chloride, Cl: -31.1 | -30.5
- NN1CCOC(C(F)(F)F)C1 + chlorine, ClCl → NN1CCOC(C(F)(F)F)C1Cl + hydrogen chloride, Cl: -30.6 | -29.8
- BCC=C + hydrogen bromide, Br → BCCCBr: -19.4 | -8.3
- BCC=C + water, O → BCCCO: -7.0 | 3.1
- BCC=C + methane, C → BCC + ethylene, C=C: 6.9 | 4.8
- BCC=C + methane, C → BC + propene, C=CC: 1.8 | -0.8
- BCC=C + hydrogen bromide, Br → BCC(C)Br: -18.7 | -8.8
- BCC=C + hydrogen chloride, Cl → BCCCCl: -16.7 | -5.8
- BCC=C + hydrogen chloride, Cl → BCC(C)Cl: -16.8 | -6.9
- BCC=C + water, O → BCC(C)O: -11.4 | -1.0